Bond dissociation enthalpies (calculated, gas phase, 298.15 K, some bonds left out, machine-learned potential, ±2 kJ/mol)

COc1ccc(C=CC=NSC)cc1:

bond	radicals formed	bond dissociation enthalpy (kJ/mol)
C-O	methyl radical ([CH3]) + CSN=CC=Cc1ccc([O])cc1	252.0
C-O	methoxy radical (C[O]) + CSN=CC=Cc1cc[c]cc1	428.4
C-C	COc1cc[c]cc1 + [CH]=CC=NSC	501.7
C-C	[CH]=Cc1ccc(OC)cc1 + [CH]=NSC	452.1
N-S	COc1ccc(C=CC=[N])cc1 + C[S]	250.4
C-S	COc1ccc(C=CC=N[S])cc1 + methyl radical ([CH3])	270.2
C-H	[CH2]Oc1ccc(C=CC=NSC)cc1 + hydrogen atom ([H])	409.0
C-H	COc1[c]cc(C=CC=NSC)cc1 + hydrogen atom ([H])	471.2
C-H	COc1c[c]c(C=CC=NSC)cc1 + hydrogen atom ([H])	469.6
C-H	COc1ccc([C]=CC=NSC)cc1 + hydrogen atom ([H])	442.6
C-H	COc1ccc(C=[C]C=NSC)cc1 + hydrogen atom ([H])	419.7
C-H	COc1ccc(C=C[C]=NSC)cc1 + hydrogen atom ([H])	416.2
C-H	[CH2]SN=CC=Cc1ccc(OC)cc1 + hydrogen atom ([H])	392.6

O=CC1CCCCC1CO:

bond	radicals formed	bond dissociation enthalpy (kJ/mol)
C-C	formyl radical ([CH]=O) + OCC1[CH]CCCC1	348.8
C-C	O=CC1[CH]CCCC1 + [CH2]O	362.3
C-O	[CH2]C1CCCCC1C=O + hydroxyl radical ([OH])	397.7
C-H	O=[C]C1CCCCC1CO + hydrogen atom ([H])	374.0
C-H	O=C[C]1CCCCC1CO + hydrogen atom ([H])	360.9
C-H	O=CC1[CH]CCCC1CO + hydrogen atom ([H])	415.5
C-H	O=CC1C[CH]CCC1CO + hydrogen atom ([H])	415.2
C-H	O=CC1CC[CH]CC1CO + hydrogen atom ([H])	414.0
C-H	O=CC1CCC[CH]C1CO + hydrogen atom ([H])	414.8
C-H	O=CC1CCCC[C]1CO + hydrogen atom ([H])	403.4
C-H	O=CC1CCCCC1[CH]O + hydrogen atom ([H])	394.5
O-H	[O]CC1CCCCC1C=O + hydrogen atom ([H])	437.2

O=C1CC([SiH3])C(=O)O1:

bond	radicals formed	bond dissociation enthalpy (kJ/mol)
C-Si	O=C1[CH]CC(=O)O1 + [SiH3]	334.3
C-H	O=C1[CH]C([SiH3])C(=O)O1 + hydrogen atom ([H])	385.8
C-H	O=C1C[C]([SiH3])C(=O)O1 + hydrogen atom ([H])	383.5
Si-H	O=C1CC([SiH2])C(=O)O1 + hydrogen atom ([H])	388.1

C=CCCc1cccc(F)c1:

bond	radicals formed	bond dissociation enthalpy (kJ/mol)
C-C	vinyl radical ([CH]=C) + [CH2]Cc1cccc(F)c1	421.6
C-C	allyl radical ([CH2]C=C) + [CH2]c1cccc(F)c1	263.1
C-C	[CH2]CC=C + Fc1c[c]ccc1	432.4
C-F	C=CCCc1c[c]ccc1 + fluorine atom ([F])	529.4
C-H	[CH]=CCCc1cccc(F)c1 + hydrogen atom ([H])	463.8
C-H	C=[C]CCc1cccc(F)c1 + hydrogen atom ([H])	450.1
C-H	C=C[CH]Cc1cccc(F)c1 + hydrogen atom ([H])	358.9
C-H	C=CC[CH]c1cccc(F)c1 + hydrogen atom ([H])	370.1
C-H	C=CCCc1[c]ccc(F)c1 + hydrogen atom ([H])	474.9
C-H	C=CCCc1c[c]cc(F)c1 + hydrogen atom ([H])	472.1
C-H	C=CCCc1cc[c]c(F)c1 + hydrogen atom ([H])	483.2
C-H	C=CCCc1[c]c(F)ccc1 + hydrogen atom ([H])	481.4

Oc1occ(Cl)c1Cl:

bond	radicals formed	bond dissociation enthalpy (kJ/mol)
C-O	hydroxyl radical ([OH]) + Clc1[c]occ1Cl	501.9
C-Cl	Oc1oc[c]c1Cl + chlorine atom ([Cl])	423.0
C-Cl	Oc1[c]c(Cl)co1 + chlorine atom ([Cl])	430.3
O-H	[O]c1occ(Cl)c1Cl + hydrogen atom ([H])	279.9
C-H	Oc1o[c]c(Cl)c1Cl + hydrogen atom ([H])	513.8

O=C(Nc1ccccc1Cl)c1nnc([N+](=O)[O-])[nH]1:

bond	radicals formed	bond dissociation enthalpy (kJ/mol)
C-N	O=[C]c1nnc([N+](=O)[O-])[nH]1 + [NH]c1ccccc1Cl	387.7
C-N	[NH]C(=O)c1nnc([N+](=O)[O-])[nH]1 + Clc1[c]cccc1	495.0
C-Cl	O=C(Nc1[c]cccc1)c1nnc([N+](=O)[O-])[nH]1 + chlorine atom ([Cl])	408.4
C-C	O=[C]Nc1ccccc1Cl + O=[N+]([O-])c1nn[c][nH]1	468.5
N-H	O=C([N]c1ccccc1Cl)c1nnc([N+](=O)[O-])[nH]1 + hydrogen atom ([H])	430.8
C-H	O=C(Nc1[c]cccc1Cl)c1nnc([N+](=O)[O-])[nH]1 + hydrogen atom ([H])	475.4
C-H	O=C(Nc1c[c]ccc1Cl)c1nnc([N+](=O)[O-])[nH]1 + hydrogen atom ([H])	475.0
C-H	O=C(Nc1cc[c]cc1Cl)c1nnc([N+](=O)[O-])[nH]1 + hydrogen atom ([H])	476.0
C-H	O=C(Nc1ccc[c]c1Cl)c1nnc([N+](=O)[O-])[nH]1 + hydrogen atom ([H])	479.5
N-H	O=C(Nc1ccccc1Cl)C1=NN=C([N+](=O)[O-])[N]1 + hydrogen atom ([H])	465.1

[N-]=[N+]=CC(F)(F)F:

bond	radicals formed	bond dissociation enthalpy (kJ/mol)
C-C	[CH]=[N+]=[N-] + F[C](F)F	389.8
C-F	[N-]=[N+]=C[C](F)F + fluorine atom ([F])	498.8
C-H	[N-]=[N+]=[C]C(F)(F)F + hydrogen atom ([H])	429.1

C=CC(C)CC(C=C)N(C)C:

bond	radicals formed	bond dissociation enthalpy (kJ/mol)
C-C	vinyl radical ([CH]=C) + C=CC(C[CH]C)N(C)C	415.4
C-C	C=C[CH]CC(C=C)N(C)C + methyl radical ([CH3])	313.2
C-C	C=C[CH]C + [CH2]C(C=C)N(C)C	305.2
C-C	[CH2]C(C)C=C + C=C[CH]N(C)C	284.2
C-C	C=CC(C)C[CH]N(C)C + vinyl radical ([CH]=C)	383.2
C-N	C=C[CH]CC(C)C=C + C[N]C	267.6
C-N	C=CC(C)CC(C=C)[N]C + methyl radical ([CH3])	322.8
C-H	[CH]=CC(C)CC(C=C)N(C)C + hydrogen atom ([H])	463.8
C-H	C=[C]C(C)CC(C=C)N(C)C + hydrogen atom ([H])	449.2
C-H	C=C[C](C)CC(C=C)N(C)C + hydrogen atom ([H])	350.3
C-H	[CH2]C(C=C)CC(C=C)N(C)C + hydrogen atom ([H])	426.9
C-H	C=CC(C)[CH]C(C=C)N(C)C + hydrogen atom ([H])	408.5
C-H	C=C[C](CC(C)C=C)N(C)C + hydrogen atom ([H])	329.9
C-H	C=[C]C(CC(C)C=C)N(C)C + hydrogen atom ([H])	447.4
C-H	[CH]=CC(CC(C)C=C)N(C)C + hydrogen atom ([H])	463.3
C-H	[CH2]N(C)C(C=C)CC(C)C=C + hydrogen atom ([H])	388.1